Computed reaction enthalpies from bond strengths (gas phase, 298.15 K, bond dissociation enthalpies in kJ/mol, ±2 kJ/mol):

CSC1CCCC1C#N + CCl (chloromethane) -> C (methane) + CSC1CCCC1(Cl)C#N: ΔH -11 kJ/mol
  broken: H-C in CSC1CCCC1C#N 369, C-Cl in CCl (chloromethane) 350
  formed: H-C in C (methane) 438, C-Cl in CSC1CCCC1(Cl)C#N 292

C#CCCCCSC + OO (hydrogen peroxide) -> C#CO (hydroxyacetylene) + CSCCCCO: ΔH -170 kJ/mol
  broken: C-C in C#CCCCCSC 526, O-O in OO (hydrogen peroxide) 210
  formed: C-O in C#CO (hydroxyacetylene) 512, C-O in CSCCCCO 394

COC=COC(C)=O + F (hydrogen fluoride) -> CC(=O)F + COC=CO: ΔH 17 kJ/mol
  broken: C-O in COC=COC(C)=O 283, F-H in F (hydrogen fluoride) 570
  formed: C-F in CC(=O)F 509, O-H in COC=CO 327

CC(=O)OCN=CCN + [H][H] (hydrogen) -> CC=NCOC(C)=O + N (ammonia): ΔH -81 kJ/mol
  broken: C-N in CC(=O)OCN=CCN 316, H-H in [H][H] (hydrogen) 435
  formed: C-H in CC=NCOC(C)=O 383, N-H in N (ammonia) 449

CN=C(CC(=O)O)OC + C (methane) -> CCC(=O)O (propionic acid) + CN=COC: ΔH 15 kJ/mol
  broken: C-C in CN=C(CC(=O)O)OC 368, C-H in C (methane) 438
  formed: C-C in CCC(=O)O (propionic acid) 363, C-H in CN=COC 428

N#CC1CCC(N)C1 + [H][H] (hydrogen) -> NC1CCCC1 (aminocyclopentane) + C#N (hydrogen cyanide): ΔH 0 kJ/mol
  broken: C-C in N#CC1CCC(N)C1 497, H-H in [H][H] (hydrogen) 435
  formed: C-H in NC1CCCC1 (aminocyclopentane) 404, C-H in C#N (hydrogen cyanide) 528